Calculated effects of one substituent (isolated molecules, 298.15 K, ±2 kJ/mol)

Bond dissociation enthalpy

substituent	molecule	product	bond dissociation enthalpy (kJ/mol)
acetamido	CC(=O)NCNc1cccc(C(C)(C)C)c1	CC(=O)NCNc1[c]ccc(C(C)(C)C)c1 + [H]	468
mercapto	CC(C)(C)c1cccc(NCS)c1	CC(C)(C)c1cc[c]c(NCS)c1 + [H]	470
isopropyl	CC(C)CNc1cccc(C(C)(C)C)c1	CC(C)CNc1[c]ccc(C(C)(C)C)c1 + [H]	471
formyl	CC(C)(C)c1cccc(NCC=O)c1	CC(C)(C)c1cc[c]c(NCC=O)c1 + [H]	473
fluoro	CC(C)(C)c1cccc(NCF)c1	CC(C)(C)c1cc[c]c(NCF)c1 + [H]	474

substituent	molecule	product	bond dissociation enthalpy (kJ/mol)
benzyl	O=C(CBr)Nc1cccc(Cc2ccccc2)c1	O=C(CBr)Nc1c[c]cc(Cc2ccccc2)c1 + [H]	471
cyclopropyl	O=C(CBr)Nc1cccc(C2CC2)c1	O=C(CBr)Nc1c[c]cc(C2CC2)c1 + [H]	472
chloro	O=C(CBr)Nc1cccc(Cl)c1	O=C(CBr)Nc1c[c]cc(Cl)c1 + [H]	473
carbamoyl	NC(=O)c1cccc(NC(=O)CBr)c1	NC(=O)c1c[c]cc(NC(=O)CBr)c1 + [H]	473
cyano	N#Cc1cccc(NC(=O)CBr)c1	N#Cc1c[c]cc(NC(=O)CBr)c1 + [H]	474

Deprotonation enthalpy

substituent	molecule	product	deprotonation enthalpy (kJ/mol)
phenyl	C#Cc1c[nH]c(-c2ccccc2)n1	C#Cc1c[n-]c(-c2ccccc2)n1	1397
acetamido	C#Cc1c[nH]c(NC(C)=O)n1	C#Cc1c[n-]c(NC(C)=O)n1	1402
hydroxy	C#Cc1c[nH]c(O)n1	C#Cc1c[n-]c(O)n1	1418
dimethylamino	C#Cc1c[nH]c(N(C)C)n1	C#Cc1c[n-]c(N(C)C)n1	1421
methoxy	C#Cc1c[nH]c(OC)n1	C#Cc1c[n-]c(OC)n1	1424